**Bond strengths (computed, isolated molecules, 298.15 K, some bonds left out, from a machine-learned potential, ±0.5 kcal/mol)**

**CC(=O)c1cccc(OCC(N)=O)c1**

bond: radicals formed, bond dissociation enthalpy (kcal/mol)
C-O: CC(=O)c1cccc([O])c1 + [CH2]C(N)=O, 64.4
C-C: [CH2]Oc1cccc(C(C)=O)c1 + N[C]=O, 85.4
C-C: [CH3] + NC(=O)COc1cccc([C]=O)c1, 85.4
C-H: CC(=O)c1cccc(O[CH]C(N)=O)c1 + [H], 91.3
C-H: [CH2]C(=O)c1cccc(OCC(N)=O)c1 + [H], 96.7
C-C: C[C]=O + NC(=O)COc1c[c]ccc1, 98.0
C-O: CC(=O)c1c[c]ccc1 + NC(=O)C[O], 101.2
C-N: CC(=O)c1cccc(OC[C]=O)c1 + [NH2], 101.3
C-H: CC(=O)c1[c]c(OCC(N)=O)ccc1 + [H], 112.3
C-H: CC(=O)c1[c]ccc(OCC(N)=O)c1 + [H], 113.0
C-H: CC(=O)c1c[c]cc(OCC(N)=O)c1 + [H], 113.0
C-H: CC(=O)c1cc[c]c(OCC(N)=O)c1 + [H], 113.4
N-H: CC(=O)c1cccc(OCC([NH])=O)c1 + [H], 115.3

**C=CC(C(=O)O)c1ccccc1**

C-C: C=C[CH]c1ccccc1 + O=[C]O, 68.6
C-H: C=C[C](C(=O)O)c1ccccc1 + [H], 78.4
C-C: C=C[CH]C(=O)O + [c]1ccccc1, 82.2
C-C: [CH]=C + O=C(O)[CH]c1ccccc1, 83.0
C-O: C=CC([C]=O)c1ccccc1 + [OH], 108.8
C-H: C=[C]C(C(=O)O)c1ccccc1 + [H], 109.2
O-H: C=CC(C([O])=O)c1ccccc1 + [H], 109.8
C-H: [CH]=CC(C(=O)O)c1ccccc1 + [H], 111.3
C-H: C=CC(C(=O)O)c1c[c]ccc1 + [H], 112.7
C-H: C=CC(C(=O)O)c1[c]cccc1 + [H], 112.9
C-H: C=CC(C(=O)O)c1cc[c]cc1 + [H], 113.0

**NCCCCCCC(F)(F)F**

C-C: [CH2]N + [CH2]CCCCC(F)(F)F, 81.8
C-N: [NH2] + [CH2]CCCCCC(F)(F)F, 85.3
C-C: [CH2]CN + [CH2]CCCC(F)(F)F, 89.0
C-C: [CH2]CCN + [CH2]CCC(F)(F)F, 89.1
C-C: [CH2]CCCN + [CH2]CC(F)(F)F, 90.1
C-H: N[CH]CCCCCC(F)(F)F + [H], 92.4
C-C: [CH2]CCCCN + [CH2]C(F)(F)F, 93.2
C-H: NCC[CH]CCCC(F)(F)F + [H], 98.9
C-H: NCCC[CH]CCC(F)(F)F + [H], 99.1
C-H: NC[CH]CCCCC(F)(F)F + [H], 99.2
N-H: [NH]CCCCCCC(F)(F)F + [H], 99.5
C-H: NCCCC[CH]CC(F)(F)F + [H], 99.8
C-C: [CH2]CCCCCN + F[C](F)F, 102.2
C-H: NCCCCC[CH]C(F)(F)F + [H], 102.4
C-F: NCCCCCC[C](F)F + [F], 127.9

**O=C(CS)NCS**

C-S: [CH2]NC(=O)CS + [SH], 68.8
C-S: [CH2]C(=O)NCS + [SH], 71.3
C-C: O=[C]NCS + [CH2]S, 83.0
S-H: O=C(C[S])NCS + [H], 87.2
S-H: O=C(CS)NC[S] + [H], 88.4
C-H: O=C([CH]S)NCS + [H], 90.0
C-N: [NH]C(=O)CS + [CH2]S, 92.1
C-H: O=C(CS)N[CH]S + [H], 92.8
C-N: O=[C]CS + [NH]CS, 97.9
N-H: O=C(CS)[N]CS + [H], 109.0

**COC(=O)CC(C)(C)C#N**

C-C: [CH2]C(=O)OC + C[C](C)C#N, 74.3
C-C: COC(=O)C[C](C)C#N + [CH3], 80.6
C-O: [CH3] + CC(C)(C#N)CC([O])=O, 88.8
C-C: CO[C]=O + [CH2]C(C)(C)C#N, 93.8
C-H: COC(=O)[CH]C(C)(C)C#N + [H], 95.9
C-H: [CH2]OC(=O)CC(C)(C)C#N + [H], 99.7
C-O: C[O] + CC(C)(C#N)C[C]=O, 100.6
C-H: [CH2]C(C)(C#N)CC(=O)OC + [H], 103.4
C-C: COC(=O)C[C](C)C + [C]#N, 116.4

**c1cnc2snnc2c1**

C-H: [c]1ccc2nnsc2n1 + [H], 108.4
C-H: [c]1ccnc2snnc12 + [H], 114.1
C-H: [c]1cnc2snnc2c1 + [H], 114.3

**c1cc(C2CSCS2)ccn1**

C-H: c1cc([C]2CSCS2)ccn1 + [H], 81.2
C-H: [CH]1SCC(c2ccncc2)S1 + [H], 87.0
C-H: [CH]1SCSC1c1ccncc1 + [H], 90.9
C-C: [c]1ccncc1 + [CH]1CSCS1, 93.6
C-H: [c]1cc(C2CSCS2)ccn1 + [H], 107.3
C-H: [c]1cnccc1C1CSCS1 + [H], 112.7

**CC(=O)n1c(Br)nnc1C(c1ccnc(C)c1)N(C)C**

C-N: CC(=O)n1c(Br)nnc1[CH]c1ccnc(C)c1 + C[N]C, 61.6
C-H: CC(=O)n1c(Br)nnc1[C](c1ccnc(C)c1)N(C)C + [H], 78.3
C-N: C[C]=O + Cc1cc(C(C2=NN=C(Br)[N]2)N(C)C)ccn1, 78.9
C-N: C[N]C(c1ccnc(C)c1)c1nnc(Br)n1C(C)=O + [CH3], 79.7
C-Br: CC(=O)n1[c]nnc1C(c1ccnc(C)c1)N(C)C + [Br], 80.6
C-H: [CH2]c1cc(C(c2nnc(Br)n2C(C)=O)N(C)C)ccn1 + [H], 91.0
C-C: CC(=O)n1[c]nnc1Br + Cc1cc([CH]N(C)C)ccn1, 91.4
C-H: [CH2]N(C)C(c1ccnc(C)c1)c1nnc(Br)n1C(C)=O + [H], 93.8
C-C: CC(=O)n1c(Br)nnc1C(c1c[c]ncc1)N(C)C + [CH3], 100.0
C-H: CC(=O)n1c(Br)nnc1C(c1c[c]nc(C)c1)N(C)C + [H], 106.8
C-H: CC(=O)n1c(Br)nnc1C(c1[c]c(C)ncc1)N(C)C + [H], 112.3